Calculated isomers of C8H12O2S (isolated molecules, 298.15 K, ±2 kJ/mol)

isomer: relative enthalpy (kJ/mol)
C=C[C@@H](CO)S/C=C\[C@@H]1CO1: 188.3
C=C[C@@H](OC/C=C/C=O)SC: 120.4
C=C[C@@H](CO)S/C=C/C(C)=O: 60.7
C=CC(C=C)OC(=O)CSC: 39.0
C=CCC(=O)O[C@@H](C=C)SC: 38.4
C=CCCC(=O)O[C@@H](S)C=C: 25.1
C=C[C@@H](OC(C)=O)S/C=C\C: 19.0
C=C[C@@H](S/C=C\CC)C(=O)O: 0.0